Isomers, computed (isolated molecules, 298.15 K)

**C8H12O6 (±0.6 kcal/mol)**

isomer: enthalpy above the lowest of these (kcal/mol)
CC(=O)CCOC(=O)OCCC(=O)O: 6.8
COC(=O)[C@H](O)CC(=O)CCC(=O)O: 10.4
COC(=O)[C@H](O)CC(=O)COC(C)=O: 19.9
CC(=O)OCC(=O)OC(=O)CCCO: 15.9
COC(=O)C[C@H](C)OC(=O)CC(=O)O: 0.0
COCCC(=O)OC(=O)CCC(=O)O: 12.7
COC(=O)[C@H](CCC(=O)O)OC(C)=O: 0.4
COC(=O)CC(=O)OC(=O)CCCO: 17.6

**C6H8O4S (±0.5 kcal/mol)**

C[S@](=O)/C=C\[C@@H](C=O)C(=O)O: 40.6
CS(=O)(=O)C=C=CCC(=O)O: 49.4
CS(=O)(=O)C1=C[C@H](C(=O)O)C1: 46.2
CC(=O)C(=C=O)CS(C)(=O)=O: 34.9
CC(=O)CC(=O)OC(=O)CS: 8.6
O=C(O)COC(=S)C[C@H]1CO1: 44.0
C=CC(=O)CC(=O)S(C)(=O)=O: 47.4
CC(=O)O[C@H]1C[C@H](S)C(=O)O1: 0.0

**C11H11F4NO2 (±0.8 kcal/mol)**

CN(Cc1ccc(F)cc1)C(=O)COC(F)(F)F: 0.6
O=C(c1ccc(F)[nH]1)[C@H]1CC[C@H](OC(F)(F)F)C1: 0.0

**C10H15NOS (±0.2 kcal/mol)**

CN(/C=C\CCO)Cc1cccs1: 5.3
CN(/C=C/CCO)Cc1cccs1: 0.0

**C6H12N2O (±0.4 kcal/mol)**

NC1CCN(C=O)CC1: 12.6
CC(=O)[C@H]1CCN(N)C1: 45.5
C=CN1CCN(O)CC1: 74.0
CN1CC[C@H](C(N)=O)C1: 12.4
NN1CCC(C=O)CC1: 47.3
CN1CCN(C=O)CC1: 23.7
NC(=O)[C@H]1CCCCN1: 4.4
C=C[C@H]1CN(N)CCO1: 66.8
NC(=O)N1CCCCC1: 0.0
NC(=O)C1CCNCC1: 7.4
C=CN1CCO[C@H](N)C1: 42.0
CC(=O)N1CCNCC1: 17.4

**C11H20N2O4S (±0.8 kcal/mol)**

CCO[C@]1(C(=O)OC)S[C@@H](CN)CC[C@@H]1C(N)=O: 0.0
O=S(=O)([C@H]1CC[C@@H]2NCOC[C@H]12)[C@@H]1NCCCO1: 36.9

**C14H21FN4 (±0.3 kcal/mol)**

F[C@H]1CCCCC[C@H]1CNc1ncc2c(n1)CCN2: 0.0
F[C@H]1CCCCC[C@@H]1CNc1ncc2c(n1)CCN2: 0.6

**C17H29N2OPSi (±0.9 kcal/mol)**

COc1cc([Si](C)(C)C)c(P(C)C)cc1/C=N/[C@H]1CCCN1: 0.0
C#C[C@H]1[C@H]([Si](C)(C)C)[C@@H](Nc2cnoc2)CCC[C@H]1P(C)C: 62.7